**Spider of single atoms of F and Li, Li20F18, calculated**

Start (Å):
Li 1.06 1.37 0.06
F -0.47 1.67 0.03
Li -1.58 0.62 -0.07
F -1.47 -0.59 0.06
Li -0.43 -1.62 0.01
F 1.07 -1.36 0.03
Li 3.26 1.28 0.78
F 4.49 1.89 1.41
Li 5.43 2.28 0.16
F 6.37 2.79 -1.15
Li 1.27 3.10 0.82
F 1.86 4.44 1.40
Li 2.29 5.59 0.07
Li 2.60 6.48 -1.20
Li -1.33 3.22 0.82
F -1.85 4.42 1.38
F -2.28 5.50 0.16
F -2.91 6.44 -1.27
F -3.12 1.31 0.79
Li -4.51 1.74 1.44
F -5.56 2.21 0.15
Li -6.50 2.65 -1.23
Li -3.02 -1.28 0.77
Li -4.53 -1.91 1.43
F -5.59 -2.30 0.13
Li -6.49 -2.75 -1.17
F -1.26 -3.19 0.83
F -1.75 -4.47 1.45
Li -2.30 -5.51 -0.06
Li -2.69 -6.50 -1.22
Li 1.22 -3.12 0.87
F 1.96 -4.40 1.49
Li 2.37 -5.58 0.02
Li 2.68 -6.45 -1.27
F 3.15 -1.26 0.73
Li 4.56 -1.99 1.39
F 5.52 -2.17 0.06
F 6.60 -2.65 -1.12

Relaxed: Li20F18
Energy released: 1438 kcal/mol, ±2%

Heated to 2200 K, 1.5 ps at each temperature: Li19F18 and Li